# Computed proton affinities (gas phase, 298.15 K, ±0.03 eV)

## C=CC(SC=CS(C)(=O)=O)S(C)=O

ion formed	atom	proton affinity (eV)
C=CC(SC=CS(C)(=O)=O)S(C)=[OH+]	O	9.433

## C=CC(SC=CSC)c1ccc(C)cc1

ion formed	atom	proton affinity (eV)
C=CC([SH+]C=CSC)c1ccc(C)cc1	S	9.204
C=CC(SC=C[SH+]C)c1ccc(C)cc1	S	9.041

## C=CC(SC=CSC)c1ccncc1

ion formed	atom	proton affinity (eV)
C=CC(SC=CSC)c1cc[nH+]cc1	N	9.985
C=CC([SH+]C=CSC)c1ccncc1	S	8.926
C=CC(SC=C[SH+]C)c1ccncc1	S	8.790